Proton affinities (calculated, gas phase, 298.15 K, from a machine-learned potential, ±2 kJ/mol)

**NCCCCCCCN**

ion formed: atom, proton affinity (kJ/mol)
NCCCCCCC[NH3+]: N, 989.9

**NCCCCCCCc1ccccc1**

[NH3+]CCCCCCCc1ccccc1: N, 976.2

**O=C(O)CCCCCC(=O)O**

O=C(O)CCCCCC(O)=[OH+]: O, 882.9